# Computed bonds broken and formed (gas phase, 298.15 K, bond dissociation enthalpies in kJ/mol, from a machine-learned potential, ±1.9 kJ/mol)

CC(=O)C=CCO + hydrogen sulfide, S → methanethiol, CS + O=CC=CCO: ΔH 43.2 kJ/mol
  broken: C-C in CC(=O)C=CCO 351.9, S-H in hydrogen sulfide, S 380.5
  formed: C-S in methanethiol, CS 311.1, C-H in O=CC=CCO 378.1